# Calculated conformers (isolated molecules, atoms numbered as in the SMILES, hydrogens last, ±0.1 kcal/mol)

## O=C(O)[C@@H](NCc1ccccc1)[C@H]1CO1

conformer: shape | ΔE (kcal/mol)
1: O1-C2-O3-H16 179°; O1-C2-C4-N5 179°; C2-C4-N5-C6 -116°; C4-N5-C6-C7 -68°; N5-C6-C7-C8 96°; hydrogen bond O3-H···N5 1.87 Å; hydrogen bond N5-H···O15 2.14 Å | 0.00
2: O1-C2-O3-H16 -2°; O1-C2-C4-N5 -13°; C2-C4-N5-C6 -68°; C4-N5-C6-C7 -68°; N5-C6-C7-C8 124° | 0.26
3: O1-C2-O3-H16 177°; O1-C2-C4-N5 -159°; C2-C4-N5-C6 -160°; C4-N5-C6-C7 65°; N5-C6-C7-C8 65°; hydrogen bond O3-H···N5 1.93 Å | 0.69
4: O1-C2-O3-H16 1°; O1-C2-C4-N5 19°; C2-C4-N5-C6 -157°; C4-N5-C6-C7 59°; N5-C6-C7-C8 75° | 0.94
5: O1-C2-O3-H16 -169°; O1-C2-C4-N5 13°; C2-C4-N5-C6 -128°; C4-N5-C6-C7 -70°; N5-C6-C7-C8 119°; hydrogen bond O3-H···O15 1.78 Å; hydrogen bond N5-H···O1 2.11 Å | 1.41

## CS[SiH2]Cc1ccc(F)cc1

1: C1-S2-Si3-C4 -82°; S2-Si3-C4-C5 52°; Si3-C4-C5-C6 82° | 0.00
2: C1-S2-Si3-C4 68°; S2-Si3-C4-C5 -180°; Si3-C4-C5-C6 90° | 1.29
3: C1-S2-Si3-C4 68°; S2-Si3-C4-C5 66°; Si3-C4-C5-C6 91° | 1.33
4: C1-S2-Si3-C4 180°; S2-Si3-C4-C5 180°; Si3-C4-C5-C6 89° | 1.49
5: C1-S2-Si3-C4 173°; S2-Si3-C4-C5 59°; Si3-C4-C5-C6 87° | 1.51

## CCO[C@@]1(S)[C@@H](N)N[C@H]1N(C)[C@H]1CCSC1

1: C1-C2-O3-C4 -167°; C2-O3-C4-S5 -61°; O3-C4-S5-H22 -65°; C4-C6-N7-H24 50°; N8-C9-N10-C11 -55° | 0.00
2: C1-C2-O3-C4 163°; C2-O3-C4-S5 53°; O3-C4-S5-H22 169°; C4-C6-N7-H24 38°; N8-C9-N10-C11 18° | 1.39
3: C1-C2-O3-C4 170°; C2-O3-C4-S5 53°; O3-C4-S5-H22 62°; C4-C6-N7-H24 175°; N8-C9-N10-C11 -101° | 1.86
4: C1-C2-O3-C4 -166°; C2-O3-C4-S5 -53°; O3-C4-S5-H22 77°; C4-C6-N7-H24 176°; N8-C9-N10-C11 177° | 3.41
5: C1-C2-O3-C4 -129°; C2-O3-C4-S5 61°; O3-C4-S5-H22 60°; C4-C6-N7-H24 -105°; N8-C9-N10-C11 39° | 4.31

## N[C@@H](S)ONCNc1nnc[nH]1

1: H13-N1-C2-S3 -63°; N1-C2-S3-H16 173°; N1-C2-O4-N5 172°; C2-O4-N5-C6 -126°; O4-N5-C6-N7 -55° | 0.00
2: H13-N1-C2-S3 175°; N1-C2-S3-H16 -39°; N1-C2-O4-N5 -58°; C2-O4-N5-C6 -131°; O4-N5-C6-N7 -178° | 0.98
3: H13-N1-C2-S3 180°; N1-C2-S3-H16 62°; N1-C2-O4-N5 -62°; C2-O4-N5-C6 -138°; O4-N5-C6-N7 76° | 1.70
4: H13-N1-C2-S3 53°; N1-C2-S3-H16 39°; N1-C2-O4-N5 58°; C2-O4-N5-C6 -125°; O4-N5-C6-N7 -70°; hydrogen bond N12-H···O4 2.00 Å | 1.87
5: H13-N1-C2-S3 -34°; N1-C2-S3-H16 162°; N1-C2-O4-N5 -57°; C2-O4-N5-C6 -151°; O4-N5-C6-N7 79° | 2.10